A distorted molecule: calculated forces (hartree/bohr, ±0.00018) and positions (bohr); atoms in the order of the SMILES, hydrogens last

# CC#CCOC(=O)/C=C\CO

Energy above the relaxed shape: 0.2034 hartree

atom,Fx (hartree/bohr),Fy (hartree/bohr),Fz (hartree/bohr),x (bohr),y (bohr),z (bohr)
C1,0.1761,-0.1381,0.2252,0.069,-9.604,-0.414
C2,0.0480,0.2540,0.0496,0.340,-7.272,0.354
C3,-0.0289,-0.1149,-0.0055,0.858,-4.912,0.708
C4,0.0361,0.0192,-0.0727,1.039,-2.336,1.648
O5,-0.0375,-0.0692,-0.0586,-0.084,-0.679,-0.217
C6,-0.1490,-0.0743,-0.2819,0.042,1.723,0.120
O7,0.1606,0.1673,0.3224,0.850,2.487,1.793
C8,0.0155,-0.1876,-0.0112,-1.162,3.405,-2.010
C9,-0.0686,0.1222,-0.0882,-1.245,5.741,-1.870
C10,-0.0022,0.0417,-0.0124,-0.671,7.430,0.170
O11,0.0087,0.0418,-0.0044,1.894,7.611,0.573
H12,-0.1710,-0.0443,-0.2256,-0.933,-9.867,-1.680
H13,0.0215,0.0226,-0.0394,-0.863,-10.799,1.327
H14,-0.0457,0.0248,0.0042,2.066,-10.674,-0.731
H15,-0.0317,0.0023,0.0650,0.209,-1.901,3.295
H16,0.0132,-0.0177,0.0117,2.910,-1.494,1.656
H17,0.0072,0.0252,0.0145,-1.833,2.152,-3.601
H18,0.0323,-0.0252,0.0520,-2.311,6.736,-3.742
H19,-0.0097,-0.0196,0.0397,-1.830,7.047,1.714
H20,0.0128,0.0056,-0.0049,-1.449,9.275,-0.318
H21,0.0123,-0.0358,0.0203,2.387,6.165,1.415

Bond to hydrogen, length, relaxed length, force on H away from its neighbour:
C1–H12 1.636 2.057 0.2865
C1–H13 2.308 2.056 -0.0501
C1–H14 2.288 2.055 -0.0521
C4–H15 1.895 2.057 0.0709
C4–H16 2.052 2.057 0.0048
C8–H17 2.133 2.041 -0.0279
C9–H18 2.373 2.048 -0.0661
C10–H19 1.968 2.067 0.0407
C10–H20 2.061 2.055 0.0013
O11–H21 1.744 1.822 0.0430